**Conformers of C=CCC(=C=O)C1CC1, calculated (gas phase, atoms numbered as in the SMILES, hydrogens last, machine-learned potential, ±0.4 kJ/mol)**

{"conformer": "1", "shape": "C1-C2-C3-C4 113°; C2-C3-C4-C5 117°; C3-C4-C7-C8 -77°", "delta_e_kj_per_mol": 0.00}
{"conformer": "2", "shape": "C1-C2-C3-C4 -117°; C2-C3-C4-C5 -114°; C3-C4-C7-C8 -154°", "delta_e_kj_per_mol": 1.97}
{"conformer": "3", "shape": "C1-C2-C3-C4 124°; C2-C3-C4-C5 -113°; C3-C4-C7-C8 144°", "delta_e_kj_per_mol": 4.06}
{"conformer": "4", "shape": "C1-C2-C3-C4 14°; C2-C3-C4-C5 -91°; C3-C4-C7-C8 -149°", "delta_e_kj_per_mol": 5.53}
{"conformer": "5", "shape": "C1-C2-C3-C4 121°; C2-C3-C4-C5 -67°; C3-C4-C7-C8 -77°", "delta_e_kj_per_mol": 7.67}